# Calculated bond dissociation enthalpy by substituent (isolated molecules, 298.15 K, machine-learned potential, ±1.9 kJ/mol)

substituent: molecule, product, bond dissociation enthalpy (kJ/mol)
fluoro: O=C(CCCF)OO, [CH2]C(=O)OO + [CH2]CF, 365.6
H: CCCC(=O)OO, [CH2]C + [CH2]C(=O)OO, 360.4
carboxy: O=C(O)CCCC(=O)OO, [CH2]CC(=O)O + [CH2]C(=O)OO, 360.9
methylthio: CSCCCC(=O)OO, [CH2]CSC + [CH2]C(=O)OO, 361.7
hydroxymethyl: O=C(CCCCO)OO, [CH2]C(=O)OO + [CH2]CCO, 364.3
vinyl: C=CCCCC(=O)OO, [CH2]CC=C + [CH2]C(=O)OO, 364.7
methylsulfonyl: CS(=O)(=O)CCCC(=O)OO, [CH2]CS(C)(=O)=O + [CH2]C(=O)OO, 356.2
cyclopropyl: O=C(CCCC1CC1)OO, [CH2]C(=O)OO + [CH2]CC1CC1, 364.2